Calculated acidities (isolated molecules, 298.15 K, from a machine-learned potential, ±0.02 eV)

**CN(C)c1cccc(C(=O)CCl)c1**

| ion formed | atom | deprotonation enthalpy (eV) |
| --- | --- | --- |
| CN(C)c1cccc(C(=O)[CH-]Cl)c1 | C | 15.292 |

**CN(C)c1cccc(C(=O)CN)c1**

| ion formed | atom | deprotonation enthalpy (eV) |
| --- | --- | --- |
| CN(C)c1cccc(C(=O)[CH-]N)c1 | C | 15.588 |
| CN(C)c1cccc(C(=O)C[NH-])c1 | N | 16.505 |

**CN(C)c1cccc(C(=O)CO)c1**

| ion formed | atom | deprotonation enthalpy (eV) |
| --- | --- | --- |
| CN(C)c1cccc(C(=O)[CH-]O)c1 | C | 15.420 |
| CN(C)c1cccc(C(=O)C[O-])c1 | O | 15.894 |